# Computed conformers (gas phase, atoms numbered as in the SMILES, hydrogens last, ±0.4 kJ/mol)

## CN(C)[C@@H]1CNc2noc(C(=O)C[C@H]3CN(C#N)[C@H](B(O)O)O3)c21

conformer  shape                                                                                                                                      energy above the lowest (kJ/mol)
1          C1-N2-C4-C5 62°; O9-C10-C11-O12 174°; C10-C11-C13-C14 177°; C11-C13-C14-C15 64°; N16-C19-B20-O21 58°; hydrogen bond O22-H···O23 2.21 Å     0.00
2          C1-N2-C4-C5 53°; O9-C10-C11-O12 174°; C10-C11-C13-C14 -107°; C11-C13-C14-C15 71°; N16-C19-B20-O21 -122°; hydrogen bond O21-H···O23 2.24 Å  16.13
3          C1-N2-C4-C5 56°; O9-C10-C11-O12 173°; C10-C11-C13-C14 82°; C11-C13-C14-C15 62°; N16-C19-B20-O21 57°; hydrogen bond O22-H···O23 2.22 Å      20.52
4          C1-N2-C4-C5 164°; O9-C10-C11-O12 173°; C10-C11-C13-C14 176°; C11-C13-C14-C15 68°; N16-C19-B20-O21 112°                                     24.10

## CN(C)[C@@H]1CO[C@@H](C(=O)N[C@@H]2CCNCS2)[C@]1(B(O)O)C(N)=O

conformer  shape                                                                                                                                                                                  energy above the lowest (kJ/mol)
1          C1-N2-C4-C5 179°; O6-C7-C8-O9 29°; C7-C8-N10-C11 -171°; C8-N10-C11-C12 -129°; C7-C17-B18-O19 93°; N10 on C11 axial; hydrogen bond O20-H···O23 1.81 Å; hydrogen bond N22-H···N2 1.92 Å  0.00
2          C1-N2-C4-C5 50°; O6-C7-C8-O9 -178°; C7-C8-N10-C11 180°; C8-N10-C11-C12 -142°; C7-C17-B18-O19 20°; N10 on C11 axial; hydrogen bond O20-H···O23 1.88 Å; hydrogen bond N22-H···O9 1.98 Å  14.67
3          C1-N2-C4-C5 -77°; O6-C7-C8-O9 -179°; C7-C8-N10-C11 179°; C8-N10-C11-C12 -87°; C7-C17-B18-O19 19°; hydrogen bond O20-H···O23 1.88 Å; hydrogen bond N22-H···O9 1.99 Å                    19.26
4          C1-N2-C4-C5 -132°; O6-C7-C8-O9 -180°; C7-C8-N10-C11 177°; C8-N10-C11-C12 -96°; C7-C17-B18-O19 -56°; hydrogen bond O19-H···O9 1.99 Å; hydrogen bond N22-H···O9 1.94 Å                   38.76
5          C1-N2-C4-C5 -75°; O6-C7-C8-O9 1°; C7-C8-N10-C11 -174°; C8-N10-C11-C12 -137°; C7-C17-B18-O19 -122°; hydrogen bond N10-H···O23 2.03 Å; hydrogen bond N22-H···N2 1.98 Å                   42.28

## CN(C)[C@@H]1CO[C@H](C=O)N(C(F)(F)F)[C@H]1S

conformer  shape                                                                                                                                                        energy above the lowest (kJ/mol)
1          C1-N2-C4-C5 66°; O6-C7-C8-O9 125°; C7-N10-C11-F12 54°; N10-C15-S16-H29 -64°; N2 on C4 axial; C8 on C7 equatorial; C11 on N10 equatorial; S16 on C15 axial    0.00
2          C1-N2-C4-C5 -77°; O6-C7-C8-O9 125°; C7-N10-C11-F12 -67°; N10-C15-S16-H29 -63°; N2 on C4 axial; C8 on C7 equatorial; C11 on N10 equatorial; S16 on C15 axial  3.09
3          C1-N2-C4-C5 -160°; O6-C7-C8-O9 109°; C7-N10-C11-F12 -176°; N10-C15-S16-H29 -71°                                                                              6.07
4          C1-N2-C4-C5 66°; O6-C7-C8-O9 125°; C7-N10-C11-F12 176°; N10-C15-S16-H29 178°; N2 on C4 axial; C8 on C7 equatorial; C11 on N10 equatorial; S16 on C15 axial   8.15
5          C1-N2-C4-C5 -77°; O6-C7-C8-O9 123°; C7-N10-C11-F12 171°; N10-C15-S16-H29 73°; N2 on C4 axial; C8 on C7 equatorial; C11 on N10 equatorial; S16 on C15 axial   9.23

## CN(C)[C@@H]1CO[C@@H](CN)[C@@H](Cl)C1

conformer  shape                                                                                                                energy above the lowest (kJ/mol)
1          C1-N2-C4-C5 74°; O6-C7-C8-N9 -66°; C7-C8-N9-H25 62°; N2 on C4 equatorial; C8 on C7 equatorial; Cl11 on C10 axial     0.00
2          C1-N2-C4-C5 -180°; O6-C7-C8-N9 -62°; C7-C8-N9-H25 -62°; N2 on C4 equatorial; C8 on C7 equatorial; Cl11 on C10 axial  0.82
3          C1-N2-C4-C5 179°; O6-C7-C8-N9 -174°; C7-C8-N9-H25 83°; N2 on C4 equatorial; C8 on C7 equatorial; Cl11 on C10 axial   1.35
4          C1-N2-C4-C5 52°; O6-C7-C8-N9 -173°; C7-C8-N9-H25 -158°; N2 on C4 equatorial; C8 on C7 equatorial; Cl11 on C10 axial  4.35
5          C1-N2-C4-C5 -76°; O6-C7-C8-N9 178°; C7-C8-N9-H25 -67°; N2 on C4 equatorial; C8 on C7 equatorial; Cl11 on C10 axial   5.64

## CN(C)[C@@H]1CO[C@H](CN)[C@@H](Cl)C1

conformer  shape                                                                                                                energy above the lowest (kJ/mol)
1          C1-N2-C4-C5 -42°; O6-C7-C8-N9 62°; C7-C8-N9-H25 -63°; N2 on C4 axial; C8 on C7 equatorial; Cl11 on C10 equatorial    0.00
2          C1-N2-C4-C5 -43°; O6-C7-C8-N9 -63°; C7-C8-N9-H25 47°; N2 on C4 axial; C8 on C7 equatorial; Cl11 on C10 equatorial    0.00
3          C1-N2-C4-C5 -36°; O6-C7-C8-N9 -77°; C7-C8-N9-H25 -87°; N2 on C4 axial; C8 on C7 equatorial; Cl11 on C10 equatorial   8.83
4          C1-N2-C4-C5 -163°; O6-C7-C8-N9 -76°; C7-C8-N9-H25 -92°; N2 on C4 axial; C8 on C7 equatorial; Cl11 on C10 equatorial  11.42
5          C1-N2-C4-C5 179°; O6-C7-C8-N9 -59°; C7-C8-N9-H25 -177°                                                               13.10

## CN(C)[C@@H]1CO[C@@H](NO)[C@@]2(F)CC[C@H]12

conformer  shape                                                                                 energy above the lowest (kJ/mol)
1          C1-N2-C4-C5 -51°; O6-C7-N8-O9 53°; C7-N8-O9-H26 -49°; hydrogen bond O9-H···O6 2.17 Å  0.00
2          C1-N2-C4-C5 -50°; O6-C7-N8-O9 60°; C7-N8-O9-H26 133°                                  4.19
3          C1-N2-C4-C5 -170°; O6-C7-N8-O9 -71°; C7-N8-O9-H26 101°                                6.36
4          C1-N2-C4-C5 -170°; O6-C7-N8-O9 -65°; C7-N8-O9-H26 -125°                               7.28
5          C1-N2-C4-C5 -164°; O6-C7-N8-O9 60°; C7-N8-O9-H26 134°                                 9.09